Calculated geometry (gas phase, Å, at the energy minimum)

21
C7H12OS
H -0.3909 1.2030 0.6668
H -0.7886 -0.7533 -1.6350
C -0.9889 -1.8620 0.9707
C 0.8229 -0.5108 0.5554
H -0.5847 -2.6297 0.2990
H 1.4211 0.7411 -1.7347
H 3.0521 1.9488 -0.4223
H 0.5646 2.2490 -1.3992
H 1.1333 -1.2654 -0.1803
H -1.8277 0.6274 -1.2981
C 0.0005 0.5643 -0.1328
C 2.0990 1.7471 0.0588
C 1.0032 1.3629 -0.9397
O 0.0940 -1.1536 1.5710
C -1.9253 -0.9393 0.2008
H -2.4138 -0.2688 0.9102
S 2.3021 0.3232 1.1947
H -1.5085 -2.3579 1.7868
C -1.1664 -0.1073 -0.8365
H -2.7035 -1.5398 -0.2728
H 1.8055 2.6210 0.6371
SMILES: C1CO[C@@H]2SCC[C@H]2C1

24
C8H14OS
H 2.3042 0.3402 0.8430
C 0.4164 0.3205 -0.1721
H 0.3327 -0.9662 -3.3890
H 0.8493 1.9463 2.0767
C 0.9438 -0.4729 -1.3665
H 1.2537 -0.9825 1.3109
C 0.0208 -0.3173 -2.5688
H -1.4748 -1.7164 -1.8928
H 1.0033 -1.5306 -1.0879
S -1.8245 0.9061 1.3687
C -1.4028 -0.6561 -2.1683
H 1.9587 -0.1503 -1.6058
C 0.7943 0.8766 2.2868
H -0.7076 -0.5410 2.9225
C 1.2669 0.0869 1.0723
H -2.1077 -0.4606 -2.9729
H -1.0794 -1.1336 0.3531
O -1.8345 0.1421 -1.0754
H 0.0494 0.7125 -2.9295
H -0.9636 1.0873 3.5413
H 1.4530 0.6736 3.1343
H 0.4173 1.3867 -0.4189
C -1.0363 -0.0710 0.0654
C -0.6326 0.5197 2.6728
SMILES: C1CO[C@@H]2SCCC[C@H]2C1

25
C8H14O2S
C 2.4633 -0.0769 -0.5575
H 0.5196 -0.0680 -1.4947
H -2.8196 0.3143 1.1413
H 3.1348 -0.5319 -1.2827
H 0.6920 2.0998 -0.8767
O -1.1905 1.2145 0.2545
H -3.0518 0.9961 -0.4784
C -0.9963 -1.6268 0.3958
C 1.0521 -0.6367 -0.7305
C -2.0671 -0.9392 -0.4431
C -0.2357 0.6168 1.1104
H -0.6860 0.4499 2.0983
C 1.5958 2.1379 -0.2679
S 1.0759 1.8145 1.4330
H -2.9800 -1.5364 -0.4685
O 2.6108 1.3175 -0.7808
H -0.7059 -2.5810 -0.0464
H 0.8848 -1.1721 1.3268
H 1.9900 3.1503 -0.2780
H 2.8295 -0.3223 0.4441
H -1.4096 -1.8450 1.3849
H 1.1528 -1.6524 -1.1207
H -1.7277 -0.8166 -1.4728
C 0.2381 -0.7309 0.5630
C -2.3694 0.4246 0.1465
SMILES: C1CO[C@@H]2SCOCC[C@@H]2C1

25
C8H14O2S
C -1.0823 -0.9434 -2.1986
H -0.2814 2.0517 0.6662
C 1.5644 0.5906 2.1588
H -1.8045 0.5467 -0.8095
H -2.2832 -1.4932 0.3367
O 1.3205 -0.6783 1.5673
C 1.7899 1.6543 1.1023
H 2.7056 1.4209 0.5559
C 0.3168 0.2910 -0.4135
H -0.7045 -0.3561 1.3707
H 0.7963 2.3780 -0.6816
O -1.9526 -1.9264 -1.6564
C 0.1626 -0.6628 0.7651
H -0.1082 -1.3951 -2.4060
H -1.5444 -0.6846 -3.1487
H 1.9281 2.6236 1.5840
H 0.7104 0.8618 2.7929
H 1.1902 -0.0532 -0.9773
S -0.0956 -2.3999 0.3055
H -2.2685 -3.1972 -0.1471
C -1.7874 -2.2342 -0.2975
H -0.7319 1.1462 -2.0487
H 2.4369 0.4577 2.7936
C 0.6081 1.6866 0.1415
C -0.8852 0.3154 -1.3557
SMILES: C1CO[C@@H]2SCOCC[C@H]2C1

22
C7H12OS2
H 1.2203 -0.3758 1.3803
H -0.6681 -1.3977 2.3626
H 0.2801 3.2003 0.4304
C -0.7456 -1.2551 1.2855
C 0.7074 2.1983 0.3684
H -0.0132 1.8806 -1.6390
C -0.2228 1.1740 1.0021
O 1.4851 0.5243 -1.1996
S -0.8139 -0.7953 -1.6782
C 0.6942 -0.4914 -0.6593
C -1.1099 -2.5075 -1.1426
S -0.5731 -2.8956 0.5517
H -1.2086 1.2496 0.5345
H 1.6695 2.2133 0.8843
H -1.7495 -0.8898 1.0699
C 0.3014 -0.2459 0.7993
H -0.3557 1.3638 2.0683
H 1.6479 2.4894 -1.5656
H -0.5830 -3.2034 -1.7923
H 1.2879 -1.3984 -0.7359
H -2.1810 -2.6679 -1.2416
C 0.9304 1.8303 -1.0832
SMILES: C1CO[C@@H]2SCSC[C@@H]2C1

25
C8H12N4O
O -1.6322 -0.2435 -0.2681
N 1.9292 0.4634 -1.2115
N 1.0041 2.3884 -2.4255
H -0.6042 -2.6125 0.4942
C -0.2446 1.5701 -0.8828
N -0.8656 2.6582 -1.4190
H 2.4254 0.1090 -2.0151
H -1.1577 1.2866 1.0250
H 1.0239 -1.6566 2.1102
C -0.9648 -1.9636 1.2942
H 0.7495 -1.2840 -0.9477
H 2.2212 -1.1753 0.0393
C 1.3827 -0.6094 -0.3638
N -0.1239 3.1569 -2.3551
H -0.1974 -0.5471 2.7053
C 0.9559 1.3948 -1.5203
H 1.1853 0.7443 1.2679
C -0.6864 0.6978 0.2282
C 0.1561 -1.0660 1.8105
C -2.0955 -1.1063 0.7570
C 0.5638 -0.0122 0.7806
H 1.7269 2.6346 -3.0761
H -2.8822 -1.7098 0.3100
H -1.3341 -2.6070 2.0944
H -2.5356 -0.5109 1.5681
SMILES: C1CO[C@@H]2c3nn[nH]c3NC[C@@H]2C1